# Geometry (computed, isolated molecules, Å, at the energy minimum)

23
C8H10BNO3
H 2.476 -0.562 1.264
H -0.905 -2.064 -0.887
H -1.052 2.871 -1.352
O 2.784 -3.266 0.513
H -0.332 2.740 1.623
C 0.891 -1.530 0.163
H -2.722 -0.807 -1.233
H -1.903 2.305 0.920
B 1.574 -2.925 -0.017
C -0.981 -0.037 -0.196
N 0.930 0.739 1.017
O 0.909 -3.857 -0.750
C -0.832 2.346 0.740
H 3.201 -2.577 1.029
H 1.394 -4.683 -0.805
C -0.380 -1.280 -0.354
C -0.552 3.248 -0.462
C -0.289 0.966 0.516
H -0.918 4.255 -0.271
C -2.324 0.127 -0.794
C 1.484 -0.462 0.834
O -2.972 1.147 -0.843
H 0.519 3.303 -0.655
SMILES: CCc1ncc(B(O)O)cc1C=O

40
C15H19N5O
H -0.049 -1.692 2.164
N 2.555 -0.784 5.470
H 0.140 1.266 -4.190
C 0.102 0.476 -3.437
N 0.944 2.014 -0.234
C 2.905 -2.021 5.108
N 2.843 -2.552 3.889
C -3.471 -1.619 -1.345
H 1.411 3.870 -0.950
H 2.308 -2.179 1.935
H 1.814 1.007 4.754
C 0.345 0.817 -0.107
C 0.827 3.014 -1.279
C 0.574 0.051 1.080
H -3.569 -2.050 -0.351
C 2.087 -0.008 4.495
O 1.918 1.652 2.207
N -0.684 0.931 -2.312
H -2.514 1.736 -1.744
H -0.293 -0.429 -3.918
H -3.824 -0.588 -1.305
H 1.119 0.266 -3.110
H -1.918 2.259 -3.324
H -0.202 3.332 -1.431
C -0.504 0.230 -1.090
H -2.643 0.658 -3.142
C -2.014 -1.683 -1.798
H 1.451 2.287 0.598
C -0.143 -1.141 1.237
H -1.904 -1.263 -2.794
C 1.480 0.502 2.135
C -1.106 -0.994 -0.819
H -4.113 -2.172 -2.029
C -2.007 1.404 -2.649
H 3.288 -2.660 5.893
N -0.967 -1.661 0.349
C 2.352 -1.762 2.933
C 1.939 -0.458 3.185
H 1.224 2.668 -2.230
H -1.700 -2.726 -1.842
SMILES: CCc1ncc(C(=O)c2cncnc2)c(NC)c1N(C)C

29
C10H16N2O
C 0.344 2.399 -2.378
C -0.166 -2.229 3.229
H 1.821 -1.583 2.704
H 0.847 1.509 -2.757
C -0.405 1.182 -0.339
C 0.855 -1.132 2.930
H -1.331 2.896 -1.134
O 1.212 -1.882 0.253
H 0.971 -0.480 3.794
H 0.444 -2.376 -1.613
H 2.012 -1.556 -1.635
H -2.203 1.809 -3.205
C -0.591 1.599 0.963
N 0.205 0.006 -0.596
H 0.159 -2.841 4.069
H -1.131 -1.790 3.479
H -1.078 2.540 1.180
H -0.297 -2.879 2.365
N -0.179 0.873 2.019
C 0.420 -0.279 1.779
C 1.400 -2.281 -1.103
H 1.064 2.977 -1.799
H -1.422 0.297 -2.726
H 0.021 3.001 -3.227
C 0.598 -0.698 0.437
H 1.903 -3.241 -1.052
C -1.873 1.216 -2.353
C -0.855 1.994 -1.523
H -2.748 0.950 -1.760
SMILES: CCc1ncc(C(C)C)nc1OC

23
C8H11N3O
C -0.867 0.144 1.251
H -2.315 1.581 4.018
C 1.018 -0.789 0.390
N 0.430 -1.754 -2.882
H -0.121 -1.726 -2.046
O 2.173 -0.960 -4.076
N -1.037 0.972 0.210
C -1.593 1.502 3.208
H -0.278 1.566 -1.607
H 2.871 -0.482 -1.511
H -2.857 0.301 1.943
C -0.138 0.894 -0.767
H 2.131 0.895 -2.291
C 0.938 0.010 -0.744
C -1.856 0.252 2.369
H 0.146 -2.337 -3.647
H -0.595 1.468 3.643
C 1.920 -0.087 -1.870
H -1.669 2.394 2.589
H -1.779 -0.642 2.984
C 1.520 -0.966 -3.053
N 0.131 -0.735 1.385
H 1.828 -1.500 0.505
SMILES: CCc1ncc(CC(N)=O)cn1